Bond dissociation enthalpy by substituent, calculated (gas phase, 298.15 K, machine-learned potential, ±2 kJ/mol)

| substituent | molecule | product | bond dissociation enthalpy (kJ/mol) |
| --- | --- | --- | --- |
| acetamido | CC(=O)NCOC(=O)NCCl | CC(=O)NCO[C]=O + [NH]CCl | 429.7 |
| carboxy | O=C(O)COC(=O)NCCl | O=[C]OCC(=O)O + [NH]CCl | 432.3 |
| methoxycarbonyl | COC(=O)COC(=O)NCCl | COC(=O)CO[C]=O + [NH]CCl | 431.7 |
| fluoro | O=C(NCCl)OCF | O=[C]OCF + [NH]CCl | 427.5 |
| acetoxy | CC(=O)OCOC(=O)NCCl | CC(=O)OCO[C]=O + [NH]CCl | 428.1 |
| bromo | O=C(NCCl)OCBr | O=[C]OCBr + [NH]CCl | 430.4 |
| H | COC(=O)NCCl | CO[C]=O + [NH]CCl | 425.6 |
| formyl | O=CCOC(=O)NCCl | O=[C]OCC=O + [NH]CCl | 432.2 |
| nitro | O=C(NCCl)OC[N+](=O)[O-] | O=[C]OC[N+](=O)[O-] + [NH]CCl | 440.3 |
| aminomethyl | NCCOC(=O)NCCl | NCCO[C]=O + [NH]CCl | 423.2 |
| cyano | N#CCOC(=O)NCCl | N#CCO[C]=O + [NH]CCl | 432.6 |
| trifluoromethyl | O=C(NCCl)OCC(F)(F)F | O=[C]OCC(F)(F)F + [NH]CCl | 426.0 |
| dimethylamino | CN(C)COC(=O)NCCl | CN(C)CO[C]=O + [NH]CCl | 416.2 |
| ethynyl | C#CCOC(=O)NCCl | C#CCO[C]=O + [NH]CCl | 426.4 |
| hydroxy | O=C(NCCl)OCO | O=[C]OCO + [NH]CCl | 431.2 |
| amino | NCOC(=O)NCCl | NCO[C]=O + [NH]CCl | 422.7 |
| tert-butyl | CC(C)(C)COC(=O)NCCl | CC(C)(C)CO[C]=O + [NH]CCl | 423.7 |
| acetyl | CC(=O)COC(=O)NCCl | CC(=O)CO[C]=O + [NH]CCl | 431.7 |
| methoxy | COCOC(=O)NCCl | COCO[C]=O + [NH]CCl | 423.5 |
| mercapto | O=C(NCCl)OCS | O=[C]OCS + [NH]CCl | 429.1 |
| cyclopropyl | O=C(NCCl)OCC1CC1 | O=[C]OCC1CC1 + [NH]CCl | 424.7 |
| chloro | O=C(NCCl)OCCl | O=[C]OCCl + [NH]CCl | 429.5 |
| benzyl | O=C(NCCl)OCCc1ccccc1 | O=[C]OCCc1ccccc1 + [NH]CCl | 425.1 |
| hydroxymethyl | O=C(NCCl)OCCO | O=[C]OCCO + [NH]CCl | 425.8 |
| vinyl | C=CCOC(=O)NCCl | C=CCO[C]=O + [NH]CCl | 425.2 |
| carbamoyl | NC(=O)COC(=O)NCCl | NC(=O)CO[C]=O + [NH]CCl | 427.7 |
| ethyl | CCCOC(=O)NCCl | CCCO[C]=O + [NH]CCl | 423.8 |
| methylsulfonyl | CS(=O)(=O)COC(=O)NCCl | CS(=O)(=O)CO[C]=O + [NH]CCl | 433.6 |
| methyl | CCOC(=O)NCCl | CCO[C]=O + [NH]CCl | 424.2 |
| methylthio | CSCOC(=O)NCCl | CSCO[C]=O + [NH]CCl | 421.9 |
| isopropyl | CC(C)COC(=O)NCCl | CC(C)CO[C]=O + [NH]CCl | 424.4 |
| phenyl | O=C(NCCl)OCc1ccccc1 | O=[C]OCc1ccccc1 + [NH]CCl | 424.6 |

| substituent | molecule | product | bond dissociation enthalpy (kJ/mol) |
| --- | --- | --- | --- |
| formyl | C=CCC(C)CC=O | C=C[CH]C(C)CC=O + [H] | 357.5 |
| amino | C=CCC(C)CN | C=C[CH]C(C)CN + [H] | 359.1 |
| isopropyl | C=CCC(C)CC(C)C | C=C[CH]C(C)CC(C)C + [H] | 355.2 |
| methoxy | C=CCC(C)COC | C=C[CH]C(C)COC + [H] | 360.3 |
| dimethylamino | C=CCC(C)CN(C)C | C=C[CH]C(C)CN(C)C + [H] | 358.6 |
| aminomethyl | C=CCC(C)CCN | C=C[CH]C(C)CCN + [H] | 359.2 |
| hydroxy | C=CCC(C)CO | C=C[CH]C(C)CO + [H] | 360.0 |
| ethyl | C=CCC(C)CCC | C=C[CH]C(C)CCC + [H] | 353.6 |
| cyclopropyl | C=CCC(C)CC1CC1 | C=C[CH]C(C)CC1CC1 + [H] | 357.2 |
| phenyl | C=CCC(C)Cc1ccccc1 | C=C[CH]C(C)Cc1ccccc1 + [H] | 360.2 |
| benzyl | C=CCC(C)CCc1ccccc1 | C=C[CH]C(C)CCc1ccccc1 + [H] | 354.9 |
| mercapto | C=CCC(C)CS | C=C[CH]C(C)CS + [H] | 360.7 |
| acetoxy | C=CCC(C)COC(C)=O | C=C[CH]C(C)COC(C)=O + [H] | 354.8 |
| ethynyl | C#CCC(C)CC=C | C#CCC(C)[CH]C=C + [H] | 361.3 |
| acetamido | C=CCC(C)CNC(C)=O | C=C[CH]C(C)CNC(C)=O + [H] | 354.5 |
| H | C=CCC(C)C | C=C[CH]C(C)C + [H] | 359.2 |
| methylthio | C=CCC(C)CSC | C=C[CH]C(C)CSC + [H] | 357.1 |
| nitro | C=CCC(C)C[N+](=O)[O-] | C=C[CH]C(C)C[N+](=O)[O-] + [H] | 359.2 |
| acetyl | C=CCC(C)CC(C)=O | C=C[CH]C(C)CC(C)=O + [H] | 359.4 |
| carbamoyl | C=CCC(C)CC(N)=O | C=C[CH]C(C)CC(N)=O + [H] | 361.0 |
| cyano | C=CCC(C)CC#N | C=C[CH]C(C)CC#N + [H] | 363.7 |
| tert-butyl | C=CCC(C)CC(C)(C)C | C=C[CH]C(C)CC(C)(C)C + [H] | 354.6 |
| methyl | C=CCC(C)CC | C=C[CH]C(C)CC + [H] | 356.2 |
| bromo | C=CCC(C)CBr | C=C[CH]C(C)CBr + [H] | 359.8 |
| hydroxymethyl | C=CCC(C)CCO | C=C[CH]C(C)CCO + [H] | 357.8 |
| vinyl | C=CCC(C)CC=C | C=C[CH]C(C)CC=C + [H] | 358.3 |
| chloro | C=CCC(C)CCl | C=C[CH]C(C)CCl + [H] | 359.5 |
| fluoro | C=CCC(C)CF | C=C[CH]C(C)CF + [H] | 357.9 |
| methylsulfonyl | C=CCC(C)CS(C)(=O)=O | C=C[CH]C(C)CS(C)(=O)=O + [H] | 362.1 |
| methoxycarbonyl | C=CCC(C)CC(=O)OC | C=C[CH]C(C)CC(=O)OC + [H] | 357.7 |
| trifluoromethyl | C=CCC(C)CC(F)(F)F | C=C[CH]C(C)CC(F)(F)F + [H] | 360.3 |
| carboxy | C=CCC(C)CC(=O)O | C=C[CH]C(C)CC(=O)O + [H] | 361.6 |

| substituent | molecule | product | bond dissociation enthalpy (kJ/mol) |
| --- | --- | --- | --- |
| benzyl | CSCNC(=O)NCCc1ccccc1 | CSCN[C]=O + [NH]CCc1ccccc1 | 401.5 |
| aminomethyl | CSCNC(=O)NCCN | CSCN[C]=O + [NH]CCN | 398.4 |
| chloro | CSCNC(=O)NCCl | CSCN[C]=O + [NH]CCl | 395.1 |
| dimethylamino | CSCNC(=O)NCN(C)C | CSCN[C]=O + CN(C)C[NH] | 403.0 |
| trifluoromethyl | CSCNC(=O)NCC(F)(F)F | CSCN[C]=O + [NH]CC(F)(F)F | 399.6 |
| tert-butyl | CSCNC(=O)NCC(C)(C)C | CSCN[C]=O + CC(C)(C)C[NH] | 395.1 |
| bromo | CSCNC(=O)NCBr | CSCN[C]=O + [NH]CBr | 399.3 |
| nitro | CSCNC(=O)NC[N+](=O)[O-] | CSCN[C]=O + [NH]C[N+](=O)[O-] | 399.9 |
| formyl | CSCNC(=O)NCC=O | CSCN[C]=O + [NH]CC=O | 394.8 |
| methylsulfonyl | CSCNC(=O)NCS(C)(=O)=O | CSCN[C]=O + CS(=O)(=O)C[NH] | 404.8 |
| methoxycarbonyl | COC(=O)CNC(=O)NCSC | COC(=O)C[NH] + CSCN[C]=O | 398.4 |
| acetyl | CSCNC(=O)NCC(C)=O | CSCN[C]=O + CC(=O)C[NH] | 400.5 |
| cyclopropyl | CSCNC(=O)NCC1CC1 | CSCN[C]=O + [NH]CC1CC1 | 394.6 |
| isopropyl | CSCNC(=O)NCC(C)C | CSCN[C]=O + CC(C)C[NH] | 395.6 |
| methyl | CCNC(=O)NCSC | CC[NH] + CSCN[C]=O | 395.3 |
| carbamoyl | CSCNC(=O)NCC(N)=O | CSCN[C]=O + [NH]CC(N)=O | 393.9 |
| hydroxy | CSCNC(=O)NCO | CSCN[C]=O + [NH]CO | 404.5 |
| fluoro | CSCNC(=O)NCF | CSCN[C]=O + [NH]CF | 394.8 |
| methoxy | COCNC(=O)NCSC | COC[NH] + CSCN[C]=O | 402.2 |
| mercapto | CSCNC(=O)NCS | CSCN[C]=O + [NH]CS | 397.4 |
| methylthio | CSCNC(=O)NCSC | CSC[NH] + CSCN[C]=O | 395.4 |
| acetoxy | CSCNC(=O)NCOC(C)=O | CSCN[C]=O + CC(=O)OC[NH] | 407.8 |
| amino | CSCNC(=O)NCN | CSCN[C]=O + [NH]CN | 398.1 |
| carboxy | CSCNC(=O)NCC(=O)O | CSCN[C]=O + [NH]CC(=O)O | 397.9 |
| vinyl | C=CCNC(=O)NCSC | C=CC[NH] + CSCN[C]=O | 396.2 |
| phenyl | CSCNC(=O)NCc1ccccc1 | CSCN[C]=O + [NH]Cc1ccccc1 | 398.9 |
| acetamido | CSCNC(=O)NCNC(C)=O | CSCN[C]=O + CC(=O)NC[NH] | 410.8 |
| hydroxymethyl | CSCNC(=O)NCCO | CSCN[C]=O + [NH]CCO | 397.1 |
| ethynyl | C#CCNC(=O)NCSC | C#CC[NH] + CSCN[C]=O | 394.5 |
| cyano | CSCNC(=O)NCC#N | CSCN[C]=O + N#CC[NH] | 396.3 |
| H | CNC(=O)NCSC | C[NH] + CSCN[C]=O | 394.0 |
| ethyl | CCCNC(=O)NCSC | CCC[NH] + CSCN[C]=O | 394.0 |